# Computed electron affinities of radicals (isolated molecules, 298.15 K, ±0.02 eV)

| radical | anion | electron affinity (eV) |
| --- | --- | --- |
| O=C(O)[CH]CC(O)Br | O=C(O)[CH-]CC(O)Br | 2.689 |
| [CH2]C(=O)Oc1ccc([N+](=O)[O-])nc1 | [CH2-]C(=O)Oc1ccc([N+](=O)[O-])nc1 | 2.876 |
| CC[N]S(=O)(=O)c1cccc(-c2ccccc2)c1 | CC[N-]S(=O)(=O)c1cccc(-c2ccccc2)c1 | 3.210 |